Isomers of C6H15NSi, calculated (isolated molecules, 298.15 K, ±0.016 eV)

isomer,relative enthalpy (eV)
C/C(=C\N)[Si](C)(C)C,0.000
CCC(=N)[Si](C)(C)C,0.118
C[Si](C)(C)[C@H]1CCN1,0.926
C[N@]1C[C@H]1[Si](C)(C)C,1.053
C/N=C(\C[SiH3])C(C)C,1.363
CC(C)(C)CC(=N)[SiH3],1.369
N[C@H](C[SiH3])C1CCC1,1.752
CC(C)(C)[N@]1C[C@H]1[SiH3],2.154